Reaction thermochemistry (computed, isolated molecules, 298.15 K, from a machine-learned potential, ±1 kcal/mol)

reaction: type, ΔH (kcal/mol), ΔG (kcal/mol)
CC(NN)Oc1cnc2c(C(N)Cl)cc(NN)cc2c1 + hydrogen chloride (Cl) → CC(NN)Oc1cnc2c(CN)cc(NN)cc2c1 + chlorine (ClCl): reverse of the chlorination of a saturated carbon, 33.3, 32.4
CC(NN)Oc1cnc2c(CN)c(Cl)c(NN)cc2c1 + hydrogen chloride (Cl) → CC(NN)Oc1cnc2c(CN)cc(NN)cc2c1 + chlorine (ClCl): reverse of the chlorination of the aromatic ring, 28.3, 27.8
NCc1cc(NN)cc2cc(OC(CCl)NN)cnc12 + hydrogen chloride (Cl) → CC(NN)Oc1cnc2c(CN)cc(NN)cc2c1 + chlorine (ClCl): reverse of the chlorination of a saturated carbon, 26.9, 25.9
CC(NN)Oc1cc2cc(NN)cc(CN)c2nc1[N+](=O)[O-] + water (O) → CC(NN)Oc1cnc2c(CN)cc(NN)cc2c1 + nitric acid (O[N+](=O)[O-]): reverse of the nitration of the aromatic ring with nitric acid, 27.2, 25.7